# Conformers, calculated (isolated molecules, atoms numbered as in the SMILES, hydrogens last, machine-learned potential, ±0.1 kcal/mol)

## NC(=O)C(=O)Cc1ccc(Cl)cc1

conformer,shape,relative energy (kcal/mol)
1,H14-N1-C2-O3 -1°; N1-C2-C4-O5 -6°; C2-C4-C6-C7 -81°; C4-C6-C7-C8 96°,0.00
2,H14-N1-C2-O3 178°; N1-C2-C4-O5 6°; C2-C4-C6-C7 83°; C4-C6-C7-C8 86°,0.00
3,H14-N1-C2-O3 0°; N1-C2-C4-O5 0°; C2-C4-C6-C7 -180°; C4-C6-C7-C8 90°,1.14

## NCc1ccc2nc(F)[nH]c2c1

conformer,shape,relative energy (kcal/mol)
1,H13-N1-C2-C3 -69°; N1-C2-C3-C4 148°,0.00
2,H13-N1-C2-C3 56°; N1-C2-C3-C4 87°,0.50

## COc1cc(/C(O)=C/c2nc(P(C)C)no2)ncc1Cl

conformer,shape,relative energy (kcal/mol)
1,C1-O2-C3-C4 0°; C4-C5-C6-O7 0°; C5-C6-O7-H25 -180°; C6-C8-C9-N10 1°; N10-C11-P12-C13 167°; hydrogen bond O7-H···N10 1.78 Å,0.00
2,C1-O2-C3-C4 1°; C4-C5-C6-O7 1°; C5-C6-O7-H25 179°; C6-C8-C9-N10 0°; N10-C11-P12-C13 -63°; hydrogen bond O7-H···N10 1.78 Å,0.01
3,C1-O2-C3-C4 103°; C4-C5-C6-O7 0°; C5-C6-O7-H25 180°; C6-C8-C9-N10 1°; N10-C11-P12-C13 165°; hydrogen bond O7-H···N10 1.79 Å,4.09
4,C1-O2-C3-C4 102°; C4-C5-C6-O7 0°; C5-C6-O7-H25 180°; C6-C8-C9-N10 -1°; N10-C11-P12-C13 -166°; hydrogen bond O7-H···N10 1.79 Å,4.13

## COc1cc(/C(O)=C\c2nc(P(C)C)no2)ncc1Cl

conformer,shape,relative energy (kcal/mol)
1,C1-O2-C3-C4 0°; C4-C5-C6-O7 179°; C5-C6-O7-H25 0°; C6-C8-C9-N10 -7°; N10-C11-P12-C13 -69°; hydrogen bond O7-H···N17 1.84 Å,0.00
2,C1-O2-C3-C4 0°; C4-C5-C6-O7 180°; C5-C6-O7-H25 0°; C6-C8-C9-N10 1°; N10-C11-P12-C13 128°; hydrogen bond O7-H···N17 1.83 Å,1.39
3,C1-O2-C3-C4 3°; C4-C5-C6-O7 160°; C5-C6-O7-H25 8°; C6-C8-C9-N10 155°; N10-C11-P12-C13 56°; hydrogen bond O7-H···N17 1.90 Å,3.24

## N[C@@H](Cl)[C@@H]1[C@H](B(O)O)C[C@@H](C=O)[C@]2(OC(F)(F)F)C[C@@]12B(O)O

conformer,shape,relative energy (kcal/mol)
1,H24-N1-C2-Cl3 56°; N1-C2-C4-C5 157°; C4-C5-B6-O7 56°; C5-B6-O7-H29 -6°; C5-B6-O8-H30 -176°,0.00
2,H24-N1-C2-Cl3 166°; N1-C2-C4-C5 172°; C4-C5-B6-O7 -110°; C5-B6-O7-H29 -174°; C5-B6-O8-H30 179°; C2 on C4 equatorial; B6 on C5 axial; C11 on C10 equatorial; O14 on C13 axial; C19 on C13 equatorial; C19 on C20 equatorial; B21 on C20 axial,7.75

## N[C@@H](Cl)[C@H]1[C@@H](B(O)O)C[C@H](C=O)[C@@]2(OC(F)(F)F)C[C@@]12B(O)O

conformer,shape,relative energy (kcal/mol)
1,H24-N1-C2-Cl3 -55°; N1-C2-C4-C5 45°; C4-C5-B6-O7 -129°; C5-B6-O7-H29 17°; C5-B6-O8-H30 169°; hydrogen bond O22-H···O12 2.20 Å,0.00
2,H24-N1-C2-Cl3 -61°; N1-C2-C4-C5 49°; C4-C5-B6-O7 33°; C5-B6-O7-H29 177°; C5-B6-O8-H30 6°,1.91
3,H24-N1-C2-Cl3 -57°; N1-C2-C4-C5 -47°; C4-C5-B6-O7 92°; C5-B6-O7-H29 -180°; C5-B6-O8-H30 178°; hydrogen bond N1-H···O7 2.11 Å,4.53
4,H24-N1-C2-Cl3 -77°; N1-C2-C4-C5 -52°; C4-C5-B6-O7 88°; C5-B6-O7-H29 -178°; C5-B6-O8-H30 179°; hydrogen bond N1-H···O7 2.17 Å,17.17